Electron affinities of radicals, computed (isolated molecules, 298.15 K, ±0.5 kcal/mol)

radical	anion	electron affinity (kcal/mol)
O=C([N]c1ccccc1)c1ccncn1	O=C([N-]c1ccccc1)c1ccncn1	70.0
[CH2]C(=O)c1ccc(O)[nH]1	[CH2-]C(=O)c1ccc(O)[nH]1	44.7
CC(=O)c1ccc([O])[nH]1	CC(=O)c1ccc([O-])[nH]1	53.9
CC(=O)C1=CC=C(O)[N]1	CC(=O)c1ccc(O)[n-]1	57.7